Conformers, computed (isolated molecules, atoms numbered as in the SMILES, hydrogens last, ±0.1 kcal/mol)

**O=C(O)c1ccn(C(=O)O[C@]23CCCC[C@@H]2CC3)c1**

conformer: shape, relative energy (kcal/mol)
1: O1-C2-O3-H20 0°; O1-C2-C4-C5 0°; C6-N7-C8-O9 -1°; N7-C8-O10-C11 178°; C8-O10-C11-C12 -74°; O10 on C11 axial; C18 on C11 equatorial; C17 on C16 equatorial, 0.00
2: O1-C2-O3-H20 0°; O1-C2-C4-C5 -1°; C6-N7-C8-O9 179°; N7-C8-O10-C11 179°; C8-O10-C11-C12 -74°; O10 on C11 axial; C18 on C11 equatorial; C17 on C16 equatorial, 0.12
3: O1-C2-O3-H20 0°; O1-C2-C4-C5 180°; C6-N7-C8-O9 0°; N7-C8-O10-C11 179°; C8-O10-C11-C12 -73°; O10 on C11 axial; C18 on C11 equatorial; C17 on C16 equatorial, 0.13
4: O1-C2-O3-H20 0°; O1-C2-C4-C5 180°; C6-N7-C8-O9 -180°; N7-C8-O10-C11 179°; C8-O10-C11-C12 -73°; O10 on C11 axial; C18 on C11 equatorial; C17 on C16 equatorial, 0.50

**O=C(O)c1ccnn1C(=O)Oc1cnnc(C(F)(F)F)n1**

1: O1-C2-O3-H22 -1°; O1-C2-C4-C5 151°; N7-N8-C9-O10 -41°; N8-C9-O11-C12 159°; C9-O11-C12-C13 -41°, 0.00
2: O1-C2-O3-H22 -4°; O1-C2-C4-C5 -39°; N7-N8-C9-O10 152°; N8-C9-O11-C12 -49°; C9-O11-C12-C13 156°, 0.22
3: O1-C2-O3-H22 1°; O1-C2-C4-C5 -146°; N7-N8-C9-O10 -147°; N8-C9-O11-C12 46°; C9-O11-C12-C13 -156°, 0.29
4: O1-C2-O3-H22 180°; O1-C2-C4-C5 3°; N7-N8-C9-O10 176°; N8-C9-O11-C12 166°; C9-O11-C12-C13 129°; hydrogen bond O3-H···O10 1.66 Å, 0.93
5: O1-C2-O3-H22 -5°; O1-C2-C4-C5 -42°; N7-N8-C9-O10 154°; N8-C9-O11-C12 160°; C9-O11-C12-C13 138°, 1.30

**O=C(O)c1ccnnc1CCCc1ccccc1**

1: O1-C2-O3-H19 0°; O1-C2-C4-C5 -176°; N8-C9-C10-C11 -106°; C9-C10-C11-C12 46°; C10-C11-C12-C13 -78°, 0.00
2: O1-C2-O3-H19 0°; O1-C2-C4-C5 -21°; N8-C9-C10-C11 112°; C9-C10-C11-C12 -54°; C10-C11-C12-C13 78°, 1.19
3: O1-C2-O3-H19 2°; O1-C2-C4-C5 153°; N8-C9-C10-C11 51°; C9-C10-C11-C12 57°; C10-C11-C12-C13 50°, 1.66
4: O1-C2-O3-H19 0°; O1-C2-C4-C5 -173°; N8-C9-C10-C11 -103°; C9-C10-C11-C12 58°; C10-C11-C12-C13 177°, 2.42

**O=C(O)c1ccnnc1Sc1cc(Cl)ccc1Cl**

1: O1-C2-O3-H19 0°; O1-C2-C4-C5 -174°; N8-C9-S10-C11 -6°; C9-S10-C11-C12 111°, 0.00
2: O1-C2-O3-H19 -1°; O1-C2-C4-C5 -11°; N8-C9-S10-C11 10°; C9-S10-C11-C12 -112°, 1.20